**Vibrations (computed, gas phase, harmonic)**

C[C@H](C(C)(C)C)[C@@]12CCC[C@@H]1C2, C12H22

Harmonic vibrations (cm^-1): 80, 94, 129, 191, 211, 239, 248, 263, 273, 287, 300, 318, 322, 372, 383, 404, 431, 500, 524, 611, 627, 702, 748, 826, 832, 887, 893, 908, 934, 944, 951, 959, 961, 975, 995, 1004, 1020, 1040, 1052, 1067, 1081, 1111, 1119, 1127, 1182, 1205, 1216, 1256, 1263, 1269, 1287, 1295, 1329, 1337, 1348, 1353, 1388, 1398, 1403, 1409, 1418, 1434, 1484, 1488, 1492, 1495, 1498, 1501, 1502, 1507, 1515, 1518, 1526, 1528, 2990, 3025, 3029, 3034, 3036, 3040, 3049, 3064, 3082, 3091, 3096, 3099, 3104, 3108, 3113, 3114, 3117, 3120, 3131, 3133, 3175, 3216
Zero-point energy: 8.602 eV
Entropy at 298.15 K (vibrations below 60 cm^-1 counted as 60): 452.7 J/(mol K)
Rotational constants (GHz): 1.539, 0.673, 0.630

Cc1ccc2cccc(S)c2c1, C11H10S

Harmonic vibrations (cm^-1): 90, 97, 149, 170, 198, 222, 296, 313, 381, 416, 453, 474, 502, 522, 544, 642, 686, 714, 761, 788, 838, 844, 896, 902, 916, 943, 979, 989, 1002, 1034, 1066, 1080, 1164, 1168, 1193, 1226, 1257, 1283, 1351, 1400, 1407, 1419, 1465, 1482, 1492, 1505, 1547, 1612, 1639, 1677, 2689, 3037, 3101, 3130, 3170, 3180, 3188, 3192, 3193, 3208
Zero-point energy: 4.729 eV
Entropy at 298.15 K (vibrations below 60 cm^-1 counted as 60): 419.1 J/(mol K)
Rotational constants (GHz): 1.205, 0.728, 0.456